Computed conformers (gas phase, atoms numbered as in the SMILES, hydrogens last, ±0.4 kJ/mol)

CC(C)CC(=O)/C=C\CCN:

conformer: shape, relative energy (kJ/mol)
1: C1-C2-C4-C5 -168°; C2-C4-C5-O6 12°; C4-C5-C7-C8 160°; C7-C8-C9-C10 102°; C8-C9-C10-N11 -63°, 0.00
2: C1-C2-C4-C5 168°; C2-C4-C5-O6 -10°; C4-C5-C7-C8 -166°; C7-C8-C9-C10 -88°; C8-C9-C10-N11 -180°, 2.22
3: C1-C2-C4-C5 -167°; C2-C4-C5-O6 9°; C4-C5-C7-C8 -164°; C7-C8-C9-C10 -87°; C8-C9-C10-N11 179°, 2.38
4: C1-C2-C4-C5 -61°; C2-C4-C5-O6 115°; C4-C5-C7-C8 157°; C7-C8-C9-C10 105°; C8-C9-C10-N11 -57°, 3.00
5: C1-C2-C4-C5 -168°; C2-C4-C5-O6 10°; C4-C5-C7-C8 164°; C7-C8-C9-C10 91°; C8-C9-C10-N11 59°, 3.98

CC(C)CC(=O)/C=C\CCc1ccccc1:

1: C1-C2-C4-C5 166°; C2-C4-C5-O6 -5°; C4-C5-C7-C8 138°; C7-C8-C9-C10 -99°; C8-C9-C10-C11 64°, 0.00
2: C1-C2-C4-C5 -167°; C2-C4-C5-O6 6°; C4-C5-C7-C8 158°; C7-C8-C9-C10 -110°; C8-C9-C10-C11 64°, 3.13
3: C1-C2-C4-C5 167°; C2-C4-C5-O6 -7°; C4-C5-C7-C8 164°; C7-C8-C9-C10 91°; C8-C9-C10-C11 58°, 5.79
4: C1-C2-C4-C5 -166°; C2-C4-C5-O6 9°; C4-C5-C7-C8 -158°; C7-C8-C9-C10 -93°; C8-C9-C10-C11 -59°, 5.92
5: C1-C2-C4-C5 70°; C2-C4-C5-O6 10°; C4-C5-C7-C8 172°; C7-C8-C9-C10 -160°; C8-C9-C10-C11 -62°, 8.69

CC(C)CC(=O)/C=C\CN:

1: C1-C2-C4-C5 167°; C2-C4-C5-O6 -10°; C4-C5-C7-C8 -163°; C7-C8-C9-N10 -79°; C8-C9-N10-H24 64°, 0.00
2: C1-C2-C4-C5 70°; C2-C4-C5-O6 8°; C4-C5-C7-C8 172°; C7-C8-C9-N10 -169°; C8-C9-N10-H24 -173°, 0.74
3: C1-C2-C4-C5 166°; C2-C4-C5-O6 -8°; C4-C5-C7-C8 170°; C7-C8-C9-N10 -168°; C8-C9-N10-H24 73°, 0.85
4: C1-C2-C4-C5 -61°; C2-C4-C5-O6 114°; C4-C5-C7-C8 157°; C7-C8-C9-N10 82°; C8-C9-N10-H24 -64°, 0.91
5: C1-C2-C4-C5 69°; C2-C4-C5-O6 11°; C4-C5-C7-C8 158°; C7-C8-C9-N10 88°; C8-C9-N10-H24 171°, 0.93